# Bond strengths (calculated, isolated molecules, 298.15 K, ±0.5 kcal/mol)

## CC(=S)c1ccncc1

bond: radicals formed | bond dissociation enthalpy (kcal/mol)
- C-C: [CH3] + S=[C]c1ccncc1 | 82.7
- C-H: [CH2]C(=S)c1ccncc1 + [H] | 84.2
- C-C: C[C]=S + [c]1ccncc1 | 97.3
- C-H: CC(=S)c1c[c]ncc1 + [H] | 107.5
- C-H: CC(=S)c1[c]cncc1 + [H] | 113.9

## C#CCCC(=O)OCS

- C-S: C#CCCC(=O)O[CH2] + [SH] | 74.5
- C-C: C#C[CH2] + [CH2]C(=O)OCS | 75.0
- C-O: C#CCCC([O])=O + [CH2]S | 84.1
- S-H: C#CCCC(=O)OC[S] + [H] | 87.8
- C-H: C#C[CH]CC(=O)OCS + [H] | 89.6
- C-C: C#CC[CH2] + O=[C]OCS | 95.2
- C-H: C#CC[CH]C(=O)OCS + [H] | 95.2
- C-H: C#CCCC(=O)O[CH]S + [H] | 96.9
- C-O: C#CCC[C]=O + [O]CS | 99.6
- C-C: [C]#C + [CH2]CC(=O)OCS | 124.9
- C-H: [C]#CCCC(=O)OCS + [H] | 133.4

## C#CCC=C

- C-H: C#C[CH]C=C + [H] | 79.0
- C-C: C#C[CH2] + [CH]=C | 89.2
- C-H: C#CC[C]=C + [H] | 109.2
- C-C: [C]#C + [CH2]C=C | 110.2
- C-H: [CH]=CCC#C + [H] | 112.1
- C-H: [C]#CCC=C + [H] | 133.4